Acidities of C=CC1CCCC(S(C)(=O)=O)N1, calculated (isolated molecules, 298.15 K, ±0.02 eV)

ion formed: atom | deprotonation enthalpy (eV)
- C=CC1CCCC(S([CH2-])(=O)=O)N1: C | 15.769
- C=CC1CCCC(S(C)(=O)=O)[N-]1: N | 15.941
- C=CC1CCC[C-](S(C)(=O)=O)N1: C | 16.095